# Calculated conformers (gas phase, atoms numbered as in the SMILES, hydrogens last, from a machine-learned potential, ±0.1 kcal/mol)

## CC#C[C@@H]1CC[C@H](c2ccc(C#N)cc2)C1=O

conformer  shape             ΔE (kcal/mol)
1          C6-C7-C8-C9 109°  0.00
2          C6-C7-C8-C9 0°    0.65
3          C6-C7-C8-C9 175°  1.26
4          C6-C7-C8-C9 80°   1.38
5          C6-C7-C8-C9 79°   1.40

## CSC/N=C\CS

conformer  shape                                                                     ΔE (kcal/mol)
1          C1-S2-C3-N4 59°; S2-C3-N4-C5 78°; N4-C5-C6-S7 -110°; C5-C6-S7-H16 68°     0.00
2          C1-S2-C3-N4 63°; S2-C3-N4-C5 82°; N4-C5-C6-S7 113°; C5-C6-S7-H16 -60°     1.14
3          C1-S2-C3-N4 -62°; S2-C3-N4-C5 -83°; N4-C5-C6-S7 -87°; C5-C6-S7-H16 -54°   1.68
4          C1-S2-C3-N4 -57°; S2-C3-N4-C5 -69°; N4-C5-C6-S7 107°; C5-C6-S7-H16 84°    2.05
5          C1-S2-C3-N4 -174°; S2-C3-N4-C5 -79°; N4-C5-C6-S7 115°; C5-C6-S7-H16 -69°  2.11

16
CSC/N=C\CS conformer 1, 0.00 kcal/mol
C 1.4129 0.6214 1.9557
S 1.1515 -0.8397 0.9330
C -0.6577 -0.8433 0.9101
N -1.2233 0.3784 0.3630
C -1.2355 0.5502 -0.8984
C -0.7027 -0.3433 -1.9776
S 0.7629 0.4178 -2.7397
H 1.0098 1.5057 1.4706
H 0.9494 0.4889 2.9307
H 2.4873 0.7297 2.0811
H -1.0106 -0.9465 1.9336
H -0.9393 -1.7428 0.3592
H -1.6483 1.4928 -1.2522
H -0.4563 -1.3432 -1.6359
H -1.4321 -0.4188 -2.7837
H 1.5321 0.2928 -1.6494

16
CSC/N=C\CS conformer 2, 1.14 kcal/mol
C 2.3765 -1.5543 -0.1349
S 0.8757 -1.3113 -1.1021
C -0.2894 -1.0475 0.2524
N 0.0169 0.1326 1.0452
C -0.3705 1.2713 0.6295
C -1.1399 1.5991 -0.6149
S -2.7998 2.2083 -0.1882
H 2.5819 -0.6811 0.4777
H 2.2852 -2.4376 0.4932
H 3.1872 -1.7015 -0.8440
H -1.2767 -1.0161 -0.2147
H -0.2530 -1.9118 0.9118
H -0.1386 2.1255 1.2619
H -1.1989 0.7763 -1.3185
H -0.6626 2.4385 -1.1197
H -3.1940 1.1096 0.4655

16
CSC/N=C\CS conformer 3, 1.68 kcal/mol
C -2.7006 0.1973 -0.9176
S -1.2253 1.2309 -0.8787
C 0.0202 -0.0506 -1.1431
N 0.0453 -1.0447 -0.0809
C 0.7045 -0.7800 0.9747
C 1.4747 0.4686 1.2994
S 3.1815 0.3956 0.6649
H -2.8003 -0.2833 -1.8884
H -2.6647 -0.5527 -0.1330
H -3.5505 0.8551 -0.7555
H -0.2088 -0.5627 -2.0748
H 0.9713 0.4726 -1.2623
H 0.7215 -1.5557 1.7380
H 1.4960 0.6285 2.3742
H 1.0278 1.3442 0.8346
H 3.5075 -0.7632 1.2484

16
CSC/N=C\CS conformer 4, 2.05 kcal/mol
C 0.8470 0.5886 -2.2464
S 0.2398 1.5687 -0.8627
C 1.2443 0.8504 0.4606
N 1.1054 -0.5910 0.6091
C 0.0072 -1.0741 1.0323
C -1.2619 -0.3592 1.3886
S -2.5238 -0.6663 0.1078
H 1.9157 0.7384 -2.3819
H 0.6338 -0.4655 -2.0910
H 0.3194 0.9386 -3.1300
H 2.2901 1.0624 0.2528
H 0.9610 1.3932 1.3651
H -0.0399 -2.1591 1.1133
H -1.1407 0.7175 1.4333
H -1.6452 -0.7103 2.3441
H -2.9522 -1.8322 0.6050

## C[C@@H](CCCl)c1ccccc1

conformer  shape                                                   ΔE (kcal/mol)
1          C1-C2-C3-C4 -178°; C2-C3-C4-Cl5 64°; C1-C2-C6-C7 124°   0.00
2          C1-C2-C3-C4 -177°; C2-C3-C4-Cl5 178°; C1-C2-C6-C7 116°  0.80
3          C1-C2-C3-C4 -58°; C2-C3-C4-Cl5 -61°; C1-C2-C6-C7 126°   1.32
4          C1-C2-C3-C4 -64°; C2-C3-C4-Cl5 -178°; C1-C2-C6-C7 119°  2.04
5          C1-C2-C3-C4 67°; C2-C3-C4-Cl5 -180°; C1-C2-C6-C7 157°   2.25

## CN(c1ccnc(CO)c1)c1ncns1

conformer  shape                                                                                                   ΔE (kcal/mol)
1          C1-N2-C3-C4 26°; N6-C7-C8-O9 -1°; C7-C8-O9-H23 1°; C1-N2-C11-N12 7°; hydrogen bond O9-H···N6 1.98 Å     0.00
2          C1-N2-C3-C4 154°; N6-C7-C8-O9 -2°; C7-C8-O9-H23 2°; C1-N2-C11-N12 -10°; hydrogen bond O9-H···N6 1.97 Å  0.07
3          C1-N2-C3-C4 -21°; N6-C7-C8-O9 8°; C7-C8-O9-H23 -8°; C1-N2-C11-N12 177°; hydrogen bond O9-H···N6 1.98 Å  0.61
4          C1-N2-C3-C4 157°; N6-C7-C8-O9 -3°; C7-C8-O9-H23 3°; C1-N2-C11-N12 175°; hydrogen bond O9-H···N6 1.97 Å  0.65

## C[C@@H]1[C@H](C#N)[C@@H]([Si](C)(C)C)C[C@@H](OC(F)(F)F)N[C@@H]1Cl

conformer  shape                                                            ΔE (kcal/mol)
1          C3-C6-Si7-C8 -79°; C11-C12-O13-C14 -146°; C12-O13-C14-F15 -55°   0.00
2          C3-C6-Si7-C8 -54°; C11-C12-O13-C14 -141°; C12-O13-C14-F15 66°    0.79
3          C3-C6-Si7-C8 -98°; C11-C12-O13-C14 -142°; C12-O13-C14-F15 -55°   1.29
4          C3-C6-Si7-C8 -168°; C11-C12-O13-C14 -155°; C12-O13-C14-F15 59°   1.58
5          C3-C6-Si7-C8 -167°; C11-C12-O13-C14 -100°; C12-O13-C14-F15 176°  2.59

## C[C@@H]1[C@H](C#N)[C@@H]([Si](C)(C)C)C[C@@H](OC(F)(F)F)N[C@H]1Cl

conformer  shape                                                           ΔE (kcal/mol)
1          C3-C6-Si7-C8 69°; C11-C12-O13-C14 -147°; C12-O13-C14-F15 -53°   0.00
2          C3-C6-Si7-C8 72°; C11-C12-O13-C14 -146°; C12-O13-C14-F15 -173°  0.01
3          C3-C6-Si7-C8 -70°; C11-C12-O13-C14 -137°; C12-O13-C14-F15 65°   5.86